## Calculated electron affinities of radicals (gas phase, 298.15 K, ±0.6 kcal/mol)

| radical | anion | electron affinity (kcal/mol) |
| --- | --- | --- |
| C[Si](C)(C)C[C](N)C#N | C[Si](C)(C)C[C-](N)C#N | 21.1 |
| O=[N+]([O-])N1CC[N]CC1 | O=[N+]([O-])N1CC[N-]CC1 | 34.8 |
| CCOC(=O)C([NH])C(=O)OC | CCOC(=O)C([NH-])C(=O)OC | 34.8 |
| CCOC(=O)[C](N)C(=O)OC | CCOC(=O)[C-](N)C(=O)OC | 39.8 |
| CS(=O)(=O)C(C[NH])c1cc(Cl)cc(C(F)(F)F)c1 | CS(=O)(=O)C(C[NH-])c1cc(Cl)cc(C(F)(F)F)c1 | 47.3 |
| CN(C)C(=O)C[CH]C(=O)O | CN(C)C(=O)C[CH-]C(=O)O | 49.8 |
| N#Cc1ccc(C2[CH]C(=O)C=CC2)cc1 | N#Cc1ccc(C2[CH-]C(=O)C=CC2)cc1 | 50.7 |
| CN(C)C(=O)[CH]CC(=O)O | CN(C)C(=O)[CH-]CC(=O)O | 55.9 |
| COC(=O)[CH]NS(=O)(=O)c1cccc([N+](=O)[O-])c1 | COC(=O)[CH-]NS(=O)(=O)c1cccc([N+](=O)[O-])c1 | 57.3 |
| CCC(=O)C(=O)[CH]Br | CCC(=O)C(=O)[CH-]Br | 60.1 |
| CN(CC(F)(F)F)C(=O)[CH]C(N)=O | CN(CC(F)(F)F)C(=O)[CH-]C(N)=O | 64.7 |
| [CH2]S(=O)(=O)C(CN)c1cc(Cl)cc(C(F)(F)F)c1 | [CH2-]S(=O)(=O)C(CN)c1cc(Cl)cc(C(F)(F)F)c1 | 64.7 |
| CS(=O)(=O)[C](CN)c1cc(Cl)cc(C(F)(F)F)c1 | CS(=O)(=O)[C-](CN)c1cc(Cl)cc(C(F)(F)F)c1 | 66.5 |
| [C]#Cc1ccc(-c2ccccc2)cn1 | [C-]#Cc1ccc(-c2ccccc2)cn1 | 78.7 |
| CN(CC(F)(F)F)C(=O)CC([NH])=O | CN(CC(F)(F)F)C(=O)CC([NH-])=O | 79.5 |
| O=[N+]([O-])C1=Cc2cccc(F)c2[N]1 | O=[N+]([O-])c1cc2cccc(F)c2[n-]1 | 80.4 |
| CN(C)C(=O)CCC([O])=O | CN(C)C(=O)CCC(=O)[O-] | 84.0 |
| COC(=O)C[N]S(=O)(=O)c1cccc([N+](=O)[O-])c1 | COC(=O)C[N-]S(=O)(=O)c1cccc([N+](=O)[O-])c1 | 87.5 |